Computed vibrations of O=S(=O)(N[C@H]1Cc2ccccc21)C1CCCCCC1, C15H21NO2S (gas phase, harmonic):

Vibrational wavenumbers, cm⁻¹: 19, 34, 42, 70, 84, 131, 147, 180, 202, 212, 241, 250, 269, 305, 330, 337, 386, 406, 425, 437, 458, 492, 502, 510, 552, 570, 590, 604, 655, 706, 722, 756, 766, 803, 829, 849, 854, 860, 873, 885, 895, 934, 960, 979, 983, 1002, 1002, 1012, 1019, 1038, 1045, 1093, 1095, 1107, 1137, 1141, 1144, 1164, 1170, 1177, 1190, 1197, 1220, 1229, 1234, 1239, 1260, 1281, 1308, 1310, 1318, 1328, 1346, 1358, 1366, 1384, 1386, 1394, 1398, 1403, 1404, 1452, 1474, 1488, 1492, 1493, 1495, 1496, 1497, 1511, 1512, 1643, 1648, 3014, 3016, 3023, 3034, 3036, 3041, 3050, 3064, 3069, 3070, 3076, 3081, 3088, 3105, 3109, 3128, 3178, 3188, 3198, 3204, 3556
Zero-point energy: 9.331 eV
Entropy at 298.15 K (vibrations below 60 cm^-1 counted as 60): 553.9 J/(mol K)
Rotational constants (GHz): 0.560, 0.226, 0.181